## Tautomeric equilibria, calculated (gas phase, 298.15 K, ±0.3 to 0.7 kcal/mol)

tautomer A	tautomer B	ΔH (A to B) (kcal/mol)	ΔG (A to B) (kcal/mol)
C=CCC(=N)c1ccc(C)cc1	C=CCC(N)=c1ccc(=C)cc1	20.7	21.4
C=CCC(=N)c1ccc(C)cc1	C=CC=C(N)c1ccc(C)cc1	-2.4	-2.3
O=C(O)C[SiH2]Cc1ccc(F)cc1	OC(O)=C[SiH2]Cc1ccc(F)cc1	22.0	22.3
S=CCC1CCC1	SC=CC1CCC1	-1.2	-1.6
O=C1CC([N+](=O)[O-])CCN1S	O=[N+]([O-])C1C=C(O)N(S)CC1	14.7	15.6
O=C1CC([N+](=O)[O-])CCN1S	O=C1CC(=[N+]([O-])O)CCN1S	10.7	10.5
O=C1CC([N+](=O)[O-])CCN1S	[O-][N+](O)=C1C=C(O)N(S)CC1	20.7	21.4
C#CCP(COCS)c1nn[nH]n1	C#CCP(COCS)c1nnn[nH]1	-1.2	-1.0
CN(C)N1CCC(Br)CC1=O	CN(C)N1CCC(Br)C=C1O	15.8	16.1
CNC(=O)OCCl	CN=C(O)OCCl	19.4	19.4
N#CC(O)CC(=O)O	N#CC(O)C=C(O)O	24.6	24.4
O=C(O)c1nc2ccc(S)cc2[nH]1	O=C(O)C1N=C2C=CC(=S)CC2=N1	41.2	41.3
O=C(O)c1nc2ccc(S)cc2[nH]1	O=C(O)c1nc2c([nH]1)CC(=S)C=C2	19.5	20.1
O=C(O)c1nc2ccc(S)cc2[nH]1	OC(O)=C1N=c2ccc(S)cc2=N1	26.7	27.4
O=C(O)c1nc2ccc(S)cc2[nH]1	OC(O)=C1N=C2C=CC(=S)CC2=N1	38.5	39.3
CC(=O)c1ccc2ccc(N(C)C)nc2c1	C=C(O)c1ccc2ccc(N(C)C)nc2c1	13.0	13.4
CC(=O)OC(C)(O)C#N	C=C(O)OC(C)(O)C#N	27.5	27.9